Conformers (computed, isolated molecules, atoms numbered as in the SMILES, hydrogens last, from a machine-learned potential, ±0.1 kcal/mol):

N#Cc1ccc(COCOCC(N)=O)cc1:

| conformer | shape | relative energy (kcal/mol) |
| --- | --- | --- |
| 1 | C5-C6-C7-O8 132°; C6-C7-O8-C9 -81°; C7-O8-C9-O10 70°; O8-C9-O10-C11 69°; C9-O10-C11-C12 -162° | 0.00 |
| 2 | C5-C6-C7-O8 -133°; C6-C7-O8-C9 67°; C7-O8-C9-O10 64°; O8-C9-O10-C11 65°; C9-O10-C11-C12 177° | 0.89 |
| 3 | C5-C6-C7-O8 -14°; C6-C7-O8-C9 175°; C7-O8-C9-O10 66°; O8-C9-O10-C11 66°; C9-O10-C11-C12 176° | 1.21 |
| 4 | C5-C6-C7-O8 90°; C6-C7-O8-C9 178°; C7-O8-C9-O10 -66°; O8-C9-O10-C11 -67°; C9-O10-C11-C12 174° | 1.68 |
| 5 | C5-C6-C7-O8 137°; C6-C7-O8-C9 -74°; C7-O8-C9-O10 162°; O8-C9-O10-C11 -66°; C9-O10-C11-C12 89° | 2.02 |

N#Cc1ccc(COCOCC=O)cc1:

| conformer | shape | relative energy (kcal/mol) |
| --- | --- | --- |
| 1 | C5-C6-C7-O8 -56°; C6-C7-O8-C9 -88°; C7-O8-C9-O10 63°; O8-C9-O10-C11 67°; C9-O10-C11-C12 -160° | 0.00 |
| 2 | C5-C6-C7-O8 -131°; C6-C7-O8-C9 70°; C7-O8-C9-O10 66°; O8-C9-O10-C11 70°; C9-O10-C11-C12 76° | 0.13 |
| 3 | C5-C6-C7-O8 129°; C6-C7-O8-C9 -70°; C7-O8-C9-O10 -66°; O8-C9-O10-C11 -65°; C9-O10-C11-C12 180° | 0.20 |
| 4 | C5-C6-C7-O8 157°; C6-C7-O8-C9 173°; C7-O8-C9-O10 65°; O8-C9-O10-C11 66°; C9-O10-C11-C12 75° | 0.22 |
| 5 | C5-C6-C7-O8 -46°; C6-C7-O8-C9 -72°; C7-O8-C9-O10 168°; O8-C9-O10-C11 -64°; C9-O10-C11-C12 80° | 0.70 |

N#Cc1ccc(COCOCCC(=O)O)cc1:

| conformer | shape | relative energy (kcal/mol) |
| --- | --- | --- |
| 1 | C5-C6-C7-O8 62°; C6-C7-O8-C9 59°; C7-O8-C9-O10 56°; O8-C9-O10-C11 62°; C9-O10-C11-C12 180° | 0.00 |
| 2 | C5-C6-C7-O8 -136°; C6-C7-O8-C9 90°; C7-O8-C9-O10 -61°; O8-C9-O10-C11 -70°; C9-O10-C11-C12 161° | 0.27 |
| 3 | C5-C6-C7-O8 66°; C6-C7-O8-C9 94°; C7-O8-C9-O10 -70°; O8-C9-O10-C11 -73°; C9-O10-C11-C12 -172° | 1.64 |
| 4 | C5-C6-C7-O8 54°; C6-C7-O8-C9 71°; C7-O8-C9-O10 67°; O8-C9-O10-C11 73°; C9-O10-C11-C12 -88° | 2.69 |
| 5 | C5-C6-C7-O8 -19°; C6-C7-O8-C9 173°; C7-O8-C9-O10 64°; O8-C9-O10-C11 66°; C9-O10-C11-C12 177° | 3.17 |

N#Cc1ccc(COCOCOC(F)(F)F)cc1:

| conformer | shape | relative energy (kcal/mol) |
| --- | --- | --- |
| 1 | C5-C6-C7-O8 112°; C6-C7-O8-C9 -95°; C7-O8-C9-O10 62°; O8-C9-O10-C11 67°; C9-O10-C11-O12 73° | 0.00 |
| 2 | C5-C6-C7-O8 52°; C6-C7-O8-C9 68°; C7-O8-C9-O10 67°; O8-C9-O10-C11 67°; C9-O10-C11-O12 76° | 0.42 |
| 3 | C5-C6-C7-O8 -124°; C6-C7-O8-C9 95°; C7-O8-C9-O10 -63°; O8-C9-O10-C11 -67°; C9-O10-C11-O12 -75° | 0.57 |
| 4 | C5-C6-C7-O8 162°; C6-C7-O8-C9 176°; C7-O8-C9-O10 68°; O8-C9-O10-C11 67°; C9-O10-C11-O12 76° | 0.61 |
| 5 | C5-C6-C7-O8 122°; C6-C7-O8-C9 -66°; C7-O8-C9-O10 -65°; O8-C9-O10-C11 -62°; C9-O10-C11-O12 92° | 1.24 |